**Effects of one substituent (calculated, isolated molecules, 298.15 K, ±0.6 kcal/mol)**

**Deprotonation enthalpy**

substituent: molecule | product | deprotonation enthalpy (kcal/mol)
- methylsulfonyl: CC(=O)OC1CCN(S(C)(=O)=O)C(=O)C1 | CC(=O)OC1[CH-]C(=O)N(S(C)(=O)=O)CC1 | 346.0
- formyl: CC(=O)OC1CCN(C=O)C(=O)C1 | CC(=O)OC1[CH-]C(=O)N(C=O)CC1 | 346.5
- acetoxy: CC(=O)OC1CCN(OC(C)=O)C(=O)C1 | CC(=O)OC1[CH-]C(=O)N(OC(C)=O)CC1 | 352.2
- hydroxy: CC(=O)OC1CCN(O)C(=O)C1 | CC(=O)OC1[CH-]C(=O)N(O)CC1 | 354.6
- mercapto: CC(=O)OC1CCN(S)C(=O)C1 | CC(=O)OC1[CH-]C(=O)N(S)CC1 | 355.5
- methoxy: CON1CCC(OC(C)=O)CC1=O | CON1CCC(OC(C)=O)[CH-]C1=O | 358.5
- methylthio: CSN1CCC(OC(C)=O)CC1=O | CSN1CCC(OC(C)=O)[CH-]C1=O | 359.3
- benzyl: CC(=O)OC1CCN(Cc2ccccc2)C(=O)C1 | CC(=O)OC1[CH-]C(=O)N(Cc2ccccc2)CC1 | 360.1

**Imine formation with methylamine with CN**

substituent: molecule | product | reaction enthalpy (kcal/mol)
- carboxy: O=CC(CB(O)O)C(=O)O | CN=CC(CB(O)O)C(=O)O + O | -8.4
- methylsulfonyl: CS(=O)(=O)C(C=O)CB(O)O | CN=CC(CB(O)O)S(C)(=O)=O + O | -7.5
- 4-methylphenyl: Cc1ccc(C(C=O)CB(O)O)cc1 | CN=CC(CB(O)O)c1ccc(C)cc1 + O | -6.9
- isopropyl: CC(C)C(C=O)CB(O)O | CN=CC(CB(O)O)C(C)C + O | -6.3
- cyanomethyl: N#CCC(C=O)CB(O)O | CN=CC(CC#N)CB(O)O + O | -4.9
- H: O=CCCB(O)O | CN=CCCB(O)O + O | -1.2

**Proton affinity**

substituent: molecule | product | proton affinity (kcal/mol)
- nitro: O=[N+]([O-])c1cccnn1 | O=[N+]([O-])c1ccc[nH+]n1 | 204.1
- cyano: N#Cc1cccnn1 | N#Cc1ccc[nH+]n1 | 205.5
- trifluoromethyl: FC(F)(F)c1cccnn1 | FC(F)(F)c1ccc[nH+]n1 | 208.9
- chloro: Clc1cccnn1 | Clc1ccc[nH+]n1 | 213.4
- mercapto: Sc1cccnn1 | Sc1ccc[nH+]n1 | 218.7
- hydroxymethyl: OCc1cccnn1 | OCc1ccc[nH+]n1 | 220.9
- ethyl: CCc1cccnn1 | CCc1ccc[nH+]n1 | 223.4
- cyclopropyl: c1cnnc(C2CC2)c1 | c1c[nH+]nc(C2CC2)c1 | 224.5